Bond strengths of CC(=O)CNS(=O)(=O)CC(C)(C)C, calculated (isolated molecules, 298.15 K, from a machine-learned potential, ±0.6 kcal/mol)

bond	radicals formed	bond dissociation enthalpy (kcal/mol)
C-C	methyl radical, [CH3] + CC(C)(C)CS(=O)(=O)NC[C]=O	86.6
C-C	acetyl radical, C[C]=O + [CH2]NS(=O)(=O)CC(C)(C)C	79.2
C-N	[CH2]C(C)=O + CC(C)(C)CS([NH])(=O)=O	83.1
N-S	CC(=O)C[NH] + CC(C)(C)C[S](=O)=O	73.6
C-S	CC(=O)CN[S](=O)=O + [CH2]C(C)(C)C	73.7
C-C	[CH2]S(=O)(=O)NCC(C)=O + tert-butyl radical, C[C](C)C	87.9
C-C	C[C](C)CS(=O)(=O)NCC(C)=O + methyl radical, [CH3]	84.1
C-H	[CH2]C(=O)CNS(=O)(=O)CC(C)(C)C + hydrogen atom, [H]	96.5
C-H	CC(=O)[CH]NS(=O)(=O)CC(C)(C)C + hydrogen atom, [H]	82.0
N-H	CC(=O)C[N]S(=O)(=O)CC(C)(C)C + hydrogen atom, [H]	103.8
C-H	CC(=O)CNS(=O)(=O)[CH]C(C)(C)C + hydrogen atom, [H]	98.9
C-H	[CH2]C(C)(C)CS(=O)(=O)NCC(C)=O + hydrogen atom, [H]	103.1